## Reaction energies, calculated (isolated molecules, 298.15 K, ±3 kJ/mol)

reaction: ΔH (kJ/mol), ΔG (kJ/mol)
C#CCC#CCCN + C → C#CCC + C#CCCN: 13.2, 7.2
C#CCC#CCCN + [H][H] → C#CCC=CCCN: -171.7, -132.4
C#CCC#CCCN + [H][H] → C=CCC#CCCN: -179.2, -141.2
C#CCC#CCCN + C → C#CCC#C + CCCN: 32.5, 27.3
CN1CC(N(C)C)CC1=O + ClCl → CN(C)C1CC(=O)N(C)C1Cl + Cl: -137.1, -134.4
CN1CC(N(C)C)CC1=O + ClCl → CN(C)C1CC(=O)N(CCl)C1 + Cl: -126.7, -123.8
CC(=O)CC(C#N)c1ccc(C)cc1 + O[N+](=O)[O-] → CC(=O)CC(C#N)c1ccc(C)cc1[N+](=O)[O-] + O: -112.9, -106.0
CC(=O)CC(C#N)c1ccc(C)cc1 + ClCl → CC(=O)CC(C#N)c1ccc(CCl)cc1 + Cl: -113.3, -108.5
CC(=O)CC(C#N)c1ccc(C)cc1 + ClCl → CC(=O)CC(C#N)c1ccc(C)cc1Cl + Cl: -122.1, -119.5
CC(=O)CC(C#N)c1ccc(C)cc1 + O[N+](=O)[O-] → CC(=O)CC(C#N)c1ccc(C)c([N+](=O)[O-])c1 + O: -117.1, -107.2
CN(C)CC(C)(C)[N+](=O)[O-] + 3 [H][H] → CN(C)CC(C)(C)N + 2 O: -430.3, -417.7
CN(C)CC(C)(C)[N+](=O)[O-] + ClCl → CN(CCl)CC(C)(C)[N+](=O)[O-] + Cl: -145.6, -144.0
CN(C)CC(C)(C)[N+](=O)[O-] + C → CC + CC(CN(C)C)[N+](=O)[O-]: 19.7, 12.2
CN(C)CC(C)(C)[N+](=O)[O-] + ClCl → CN(C)CC(C)(CCl)[N+](=O)[O-] + Cl: -113.3, -111.7
C#CCC(=O)Oc1ccccc1 + [H][H] → C=CCC(=O)Oc1ccccc1: -177.5, -140.6
C#CCC(=O)Oc1ccccc1 + O → C#CCC(=O)O + Oc1ccccc1: -8.1, -13.8
C#CCC(=O)Oc1ccccc1 + ClCl → C#CC(Cl)C(=O)Oc1ccccc1 + Cl: -92.7, -89.9
C#CCC(=O)Oc1ccccc1 + ClCl → C#CCC(=O)Oc1ccc(Cl)cc1 + Cl: -120.3, -118.0